Relaxed molecules: computed positions (Å); atoms in the order of the SMILES, hydrogens last

**F[C@H](Cc1cccs1)c1ccccc1**

Bonds of each atom but hydrogen, with their lengths:
F1: C2 1.392
C2: F1 1.392, C3 1.528, C9 1.501, H15 1.093
C3: C2 1.528, C4 1.494, H16 1.091, H17 1.091
C4: C3 1.494, C5 1.366, S8 1.721
C5: C4 1.366, C6 1.422, H18 1.081
C6: C5 1.422, C7 1.365, H19 1.080
C7: C6 1.365, S8 1.713, H20 1.076
S8: C4 1.721, C7 1.713
C9: C2 1.501, C10 1.394, C14 1.392
C10: C9 1.394, C11 1.391, H21 1.080
C11: C10 1.391, C12 1.391, H22 1.081
C12: C11 1.391, C13 1.390, H23 1.080
C13: C12 1.390, C14 1.390, H24 1.081
C14: C9 1.392, C13 1.390, H25 1.083

Aromatic bonds: C4:C5, C4:S8, C5:C6, C6:C7, C7:S8, C9:C10, C9:C14, C10:C11, C11:C12, C12:C13, C13:C14

{"atoms": ["F", "C", "C", "C", "C", "C", "C", "S", "C", "C", "C", "C", "C", "C", "H", "H", "H", "H", "H", "H", "H", "H", "H", "H", "H"],
 "positions": [[1.316, -2.709, 1.047], [0.944, -1.369, 0.992], [-0.431, -1.259, 1.65], [-0.904, 0.156, 1.737], [-1.758, 0.812, 0.896], [-1.912, 2.188, 1.22], [-1.166, 2.556, 2.302], [-0.281, 1.23, 2.929], [0.952, -0.896, -0.433], [0.567, -1.752, -1.463], [0.526, -1.29, -2.774], [0.86, 0.029, -3.062], [1.241, 0.885, -2.035], [1.29, 0.422, -0.725], [1.679, -0.808, 1.574], [-1.14, -1.841, 1.06], [-0.365, -1.714, 2.639], [-2.243, 0.325, 0.062], [-2.549, 2.87, 0.677], [-1.101, 3.523, 2.769], [0.319, -2.779, -1.238], [0.237, -1.962, -3.57], [0.829, 0.386, -4.081], [1.505, 1.911, -2.252], [1.587, 1.089, 0.075]]}

**C#CC/C=C/C(=O)CCC=C**

Bonds of each atom but hydrogen, with their lengths:
C1: C2 1.204, H12 1.062
C2: C1 1.204, C3 1.460
C3: C2 1.460, C4 1.500, H13 1.092, H14 1.092
C4: C3 1.500, C5 1.333, H15 1.084
C5: C4 1.333, C6 1.488, H16 1.083
C6: C5 1.488, O7 1.216, C8 1.511
O7: C6 1.216
C8: C6 1.511, C9 1.520, H17 1.095, H18 1.094
C9: C8 1.520, C10 1.496, H19 1.092, H20 1.090
C10: C9 1.496, C11 1.332, H21 1.086
C11: C10 1.332, H22 1.082, H23 1.080

Double bonds: C4=C5, C6=O7, C10=C11
Triple bond: C1#C2

{"atoms": ["C", "C", "C", "C", "C", "C", "O", "C", "C", "C", "C", "H", "H", "H", "H", "H", "H", "H", "H", "H", "H", "H", "H"],
 "positions": [[0.126, 4.62, -0.273], [0.305, 4.038, 0.766], [0.518, 3.321, 2.02], [0.438, 1.827, 1.908], [0.224, 1.142, 0.785], [0.18, -0.345, 0.799], [0.287, -0.988, 1.825], [0.002, -1.007, -0.547], [-0.045, -2.525, -0.477], [-0.15, -3.137, -1.838], [-1.163, -3.899, -2.248], [-0.03, 5.144, -1.183], [1.494, 3.591, 2.428], [-0.214, 3.658, 2.757], [0.576, 1.27, 2.828], [0.084, 1.652, -0.16], [0.821, -0.667, -1.19], [-0.909, -0.607, -1.002], [0.858, -2.877, 0.026], [-0.886, -2.839, 0.141], [0.664, -2.928, -2.526], [-1.989, -4.13, -1.589], [-1.189, -4.313, -3.245]]}